Conformers of CC/C=C/C=C/CC(=O)O, computed (gas phase, atoms numbered as in the SMILES, hydrogens last, from a machine-learned potential, ±0.4 kJ/mol)

conformer: shape, relative energy (kJ/mol)
1: C1-C2-C3-C4 -119°; C3-C4-C5-C6 180°; C5-C6-C7-C8 -132°; C6-C7-C8-O9 -14°; C7-C8-O10-H22 178°, 0.0
2: C1-C2-C3-C4 -117°; C3-C4-C5-C6 -179°; C5-C6-C7-C8 -127°; C6-C7-C8-O9 -12°; C7-C8-O10-H22 179°, 0.0
3: C1-C2-C3-C4 120°; C3-C4-C5-C6 -179°; C5-C6-C7-C8 -128°; C6-C7-C8-O9 -13°; C7-C8-O10-H22 178°, 0.0
4: C1-C2-C3-C4 -1°; C3-C4-C5-C6 180°; C5-C6-C7-C8 128°; C6-C7-C8-O9 12°; C7-C8-O10-H22 -178°, 0.5
5: C1-C2-C3-C4 119°; C3-C4-C5-C6 -180°; C5-C6-C7-C8 -116°; C6-C7-C8-O9 121°; C7-C8-O10-H22 179°, 1.0